**Tautomeric equilibria (computed, isolated molecules, 298.15 K, machine-learned potential, ±1.4 kJ/mol)**

tautomer A	tautomer B	ΔH (A to B) (kJ/mol)	ΔG (A to B) (kJ/mol)
C=C(O)OC=CCl	CC(=O)OC=CCl	-110	-112
OC(O)=C1C=CC=C1	O=C(O)C1C=CC=C1	-51	-51
O=C(O)C1=CC=CC1	O=C(O)C1C=CC=C1	27	27
CC(O)=NC(N)=O	CC(=O)NC(N)=O	-31	-34
CC(=O)NC(=N)O	CC(=O)NC(N)=O	-61	-63
CC(=O)N=C(N)O	CC(=O)NC(N)=O	-42	-42
C=C(O)NC(N)=O	CC(=O)NC(N)=O	-98	-101
O=c1nco[nH]1	Oc1ncon1	-21	-21
C=C(O)OC1CCC1	CC(=O)OC1CCC1	-107	-110
NCCCC=[N+]([O-])O	NCCCC[N+](=O)[O-]	-53	-51
C=C1NC(Cl)=CO1	Cc1nc(Cl)co1	-113	-115
CN(C)C(O)=CBr	CN(C)C(=O)CBr	-85	-89